## Heats of reaction, computed (isolated molecules, 298.15 K, ±3 kJ/mol)

reaction: type | ΔH (kJ/mol)
O=Cc1ccc(O[N+](=O)[O-])cc1 + nitric acid (O[N+](=O)[O-]) ⇌ O=Cc1ccc(O[N+](=O)[O-])c([N+](=O)[O-])c1 + water (O): nitration of the aromatic ring with nitric acid | -98.8
O=Cc1ccc(O[N+](=O)[O-])cc1 + methane (C) ⇌ formaldehyde (C=O) + Cc1ccc(O[N+](=O)[O-])cc1: exchange of groups with methane | 47.0
O=[N+]([O-])COCc1ccco1 + nitric acid (O[N+](=O)[O-]) ⇌ O=[N+]([O-])COCc1occc1[N+](=O)[O-] + water (O): nitration of the aromatic ring with nitric acid | -110.3
O=[N+]([O-])COCc1ccco1 + chlorine (ClCl) ⇌ O=[N+]([O-])COCc1occc1Cl + hydrogen chloride (Cl): chlorination of the aromatic ring | -110.9
Cc1ccc(S(C)(=O)=O)cc1 + nitric acid (O[N+](=O)[O-]) ⇌ Cc1ccc(S(C)(=O)=O)c([N+](=O)[O-])c1 + water (O): nitration of the aromatic ring with nitric acid | -96.7
Cc1ccc(S(C)(=O)=O)cc1 + nitric acid (O[N+](=O)[O-]) ⇌ Cc1ccc(S(C)(=O)=O)cc1[N+](=O)[O-] + water (O): nitration of the aromatic ring with nitric acid | -110.3